Computed positions (Å), a relaxed molecule. Atoms in the order of the SMILES, hydrogens last

COc1ccc([C@H]2C[C@@H]2c2ccc(F)cc2)cc1:

Bonds of each atom but hydrogen, with their lengths:
C1: O2 1.41, H19 1.09, H20 1.09, H21 1.10
O2: C1 1.41, C3 1.36
C3: O2 1.36, C4 1.40, C18 1.39
C4: C3 1.40, C5 1.39, H22 1.07
C5: C4 1.39, C6 1.40, H23 1.09
C6: C5 1.40, C7 1.47, C17 1.39
C7: C6 1.47, C8 1.51, C9 1.52, H24 1.08
C8: C7 1.51, C9 1.51, H25 1.07, H26 1.08
C9: C7 1.52, C8 1.51, C10 1.48, H27 1.07
C10: C9 1.48, C11 1.40, C16 1.39
C11: C10 1.40, C12 1.39, H28 1.09
C12: C11 1.39, C13 1.38, H29 1.07
C13: C12 1.38, F14 1.34, C15 1.39
F14: C13 1.34
C15: C13 1.39, C16 1.39, H30 1.08
C16: C10 1.39, C15 1.39, H31 1.09
C17: C6 1.39, C18 1.40, H32 1.08
C18: C3 1.39, C17 1.40, H33 1.08

Angles: C1–O2–C3 117°, O2–C3–C4 116°, O2–C3–C18 124°, C4–C3–C18 120°, C3–C4–C5 120°, C4–C5–C6 122°, C5–C6–C7 122°, C5–C6–C17 118°, C7–C6–C17 120°, C6–C7–C8 122°, C6–C7–C9 120°, C8–C7–C9 60°, C7–C8–C9 61°, C7–C9–C8 60°, C7–C9–C10 121°, C8–C9–C10 121°, C9–C10–C11 120°, C9–C10–C16 123°, C11–C10–C16 118°, C10–C11–C12 122°, C11–C12–C13 118°, C12–C13–F14 119°, C12–C13–C15 122°, F14–C13–C15 119°, C13–C15–C16 118°, C10–C16–C15 122°, C6–C17–C18 122°, C3–C18–C17 119°

{"atoms": ["C", "O", "C", "C", "C", "C", "C", "C", "C", "C", "C", "C", "C", "F", "C", "C", "C", "C", "H", "H", "H", "H", "H", "H", "H", "H", "H", "H", "H", "H", "H", "H", "H"],
 "positions": [[4.57, 1.94, 3.21], [4.29, 2.03, 1.83], [3.04, 1.68, 1.43], [2.79, 1.78, 0.06], [1.54, 1.44, -0.44], [0.51, 1.0, 0.4], [-0.82, 0.62, -0.11], [-1.41, 1.26, -1.34], [-0.95, -0.18, -1.4], [-1.92, -1.29, -1.5], [-1.55, -2.48, -2.13], [-2.42, -3.56, -2.23], [-3.68, -3.44, -1.67], [-4.53, -4.47, -1.75], [-4.09, -2.28, -1.03], [-3.2, -1.22, -0.95], [0.78, 0.92, 1.76], [2.03, 1.25, 2.29], [3.93, 2.6, 3.79], [5.61, 2.25, 3.33], [4.46, 0.91, 3.57], [3.58, 2.11, -0.59], [1.38, 1.53, -1.51], [-1.54, 0.34, 0.65], [-0.81, 1.99, -1.85], [-2.47, 1.44, -1.36], [-0.02, -0.35, -1.91], [-0.56, -2.56, -2.57], [-2.13, -4.47, -2.72], [-5.08, -2.23, -0.61], [-3.53, -0.31, -0.45], [0.01, 0.58, 2.44], [2.2, 1.17, 3.35]]}